# Vibrations, calculated (isolated molecules, harmonic)

## C=CO[C@H](/C=C\OC)OC, C7H12O3

Frequencies (harmonic, cm-1): 25, 64, 92, 98, 134, 158, 176, 200, 224, 281, 308, 340, 498, 514, 548, 625, 694, 717, 757, 852, 937, 942, 977, 996, 1003, 1046, 1127, 1158, 1177, 1184, 1185, 1211, 1232, 1257, 1294, 1355, 1368, 1393, 1453, 1458, 1478, 1496, 1498, 1506, 1514, 1522, 1677, 1732, 3017, 3024, 3026, 3096, 3097, 3153, 3159, 3163, 3174, 3200, 3218, 3272
Zero-point energy: 485 kJ/mol
Entropy at 298.15 K (vibrations below 60 cm^-1 counted as 60): 448.7 J/(mol K)
Rotational constants (GHz): 1.732, 0.884, 0.684

## CN(c1ccc2cccnc2c1)c1nnno1, C11H9N5O

Frequencies (harmonic, cm-1): 34, 60, 75, 136, 146, 172, 192, 233, 274, 309, 341, 352, 413, 442, 480, 516, 536, 559, 602, 626, 637, 663, 683, 766, 781, 784, 792, 809, 849, 902, 940, 969, 970, 979, 1000, 1010, 1024, 1049, 1084, 1131, 1144, 1159, 1171, 1194, 1228, 1255, 1274, 1319, 1362, 1383, 1422, 1431, 1454, 1460, 1482, 1492, 1498, 1521, 1547, 1611, 1638, 1644, 1674, 3049, 3134, 3166, 3175, 3182, 3184, 3212, 3214, 3227
Zero-point energy: 510 kJ/mol
Entropy at 298.15 K (vibrations below 60 cm^-1 counted as 60): 477.2 J/(mol K)
Rotational constants (GHz): 1.446, 0.246, 0.220